Electron affinities of radicals, computed (isolated molecules, 298.15 K, from a machine-learned potential, ±2 kJ/mol):

| radical | anion | electron affinity (kJ/mol) |
| --- | --- | --- |
| CC(=O)[CH]NS(=O)(=O)CBr | CC(=O)[CH-]NS(=O)(=O)CBr | 240 |
| CC(=O)CNS(=O)(=O)[CH]Br | CC(=O)CNS(=O)(=O)[CH-]Br | 247 |
| [CH2]C(=O)CNS(=O)(=O)CBr | [CH2-]C(=O)CNS(=O)(=O)CBr | 276 |
| CC(=O)C[N]S(=O)(=O)CBr | CC(=O)C[N-]S(=O)(=O)CBr | 354 |